Calculated reaction thermochemistry (gas phase, 298.15 K, ±4 kJ/mol)

{"reaction": "CC(=O)Nc1cccc(C(O)(O)CCl)c1 -> CC(=O)Nc1cccc(C(=O)CCl)c1 + O", "heat_of_reaction_kj_per_mol": 28.8, "gibbs_energy_of_reaction_kj_per_mol": -20.7}
{"reaction": "CC(=O)Nc1cccc(C=O)c1 + CCCl -> CC(=O)Nc1cccc(C(=O)CCl)c1 + C", "heat_of_reaction_kj_per_mol": -16.5, "gibbs_energy_of_reaction_kj_per_mol": -6.4}
{"reaction": "CC(=O)Nc1cc(C(=O)CF)ccc1[N+](=O)[O-] + O -> CC(=O)Nc1cccc(C(=O)CF)c1 + O[N+](=O)[O-]", "heat_of_reaction_kj_per_mol": 121.7, "gibbs_energy_of_reaction_kj_per_mol": 113.7}
{"reaction": "O=C(CCl)Nc1cccc(C(=O)CF)c1 + Cl -> CC(=O)Nc1cccc(C(=O)CF)c1 + ClCl", "heat_of_reaction_kj_per_mol": 112.2, "gibbs_energy_of_reaction_kj_per_mol": 106.6}
{"reaction": "CC(=O)Nc1cccc(C(=O)CN(C)CCl)c1 + Cl -> CC(=O)Nc1cccc(C(=O)CN(C)C)c1 + ClCl", "heat_of_reaction_kj_per_mol": 144.2, "gibbs_energy_of_reaction_kj_per_mol": 141.2}
{"reaction": "CC(=O)Nc1cccc(C(C)=O)c1 + CN(C)C -> CC(=O)Nc1cccc(C(=O)CN(C)C)c1 + C", "heat_of_reaction_kj_per_mol": -7.3, "gibbs_energy_of_reaction_kj_per_mol": 0.5}
{"reaction": "CN=C(CN)c1cccc(NC(C)=O)c1 + O -> CC(=O)Nc1cccc(C(=O)CN)c1 + CN", "heat_of_reaction_kj_per_mol": -5.0, "gibbs_energy_of_reaction_kj_per_mol": -10.2}
{"reaction": "CC(=O)Nc1ccc(Cl)c(C(=O)CN)c1 + Cl -> CC(=O)Nc1cccc(C(=O)CN)c1 + ClCl", "heat_of_reaction_kj_per_mol": 102.3, "gibbs_energy_of_reaction_kj_per_mol": 97.5}
{"reaction": "CC(=O)Nc1cc(C(=O)COC(C)=O)ccc1Cl + Cl -> CC(=O)Nc1cccc(C(=O)COC(C)=O)c1 + ClCl", "heat_of_reaction_kj_per_mol": 126.5, "gibbs_energy_of_reaction_kj_per_mol": 123.5}
{"reaction": "CC(=O)Nc1cccc(C(=O)COC(=O)CCl)c1 + Cl -> CC(=O)Nc1cccc(C(=O)COC(C)=O)c1 + ClCl", "heat_of_reaction_kj_per_mol": 96.7, "gibbs_energy_of_reaction_kj_per_mol": 92.1}
{"reaction": "CN=C(C[N+](=O)[O-])c1cccc(NC(C)=O)c1 + O -> CC(=O)Nc1cccc(C(=O)C[N+](=O)[O-])c1 + CN", "heat_of_reaction_kj_per_mol": 3.7, "gibbs_energy_of_reaction_kj_per_mol": -3.1}
{"reaction": "CC(=O)Nc1cccc(C(C[N+](=O)[O-])=NO)c1 + O -> CC(=O)Nc1cccc(C(=O)C[N+](=O)[O-])c1 + NO", "heat_of_reaction_kj_per_mol": 44.2, "gibbs_energy_of_reaction_kj_per_mol": 36.4}
{"reaction": "CC(=O)OCC(=NO)c1cccc(Br)c1 + O -> CC(=O)OCC(=O)c1cccc(Br)c1 + NO", "heat_of_reaction_kj_per_mol": 43.4, "gibbs_energy_of_reaction_kj_per_mol": 35.9}
{"reaction": "CC(=O)O + O=C(CO)c1cccc(Br)c1 -> CC(=O)OCC(=O)c1cccc(Br)c1 + O", "heat_of_reaction_kj_per_mol": -1.8, "gibbs_energy_of_reaction_kj_per_mol": 5.7}
{"reaction": "CC(=O)OCC(O)(O)c1cccc(C#N)c1 -> CC(=O)OCC(=O)c1cccc(C#N)c1 + O", "heat_of_reaction_kj_per_mol": 29.7, "gibbs_energy_of_reaction_kj_per_mol": -20.6}
{"reaction": "CC(=O)OCC(=O)c1cccc(C#N)c1Cl + Cl -> CC(=O)OCC(=O)c1cccc(C#N)c1 + ClCl", "heat_of_reaction_kj_per_mol": 102.6, "gibbs_energy_of_reaction_kj_per_mol": 99.7}
{"reaction": "CC(=O)OCC(=NO)c1cccc(C(=O)O)c1 + O -> CC(=O)OCC(=O)c1cccc(C(=O)O)c1 + NO", "heat_of_reaction_kj_per_mol": 42.4, "gibbs_energy_of_reaction_kj_per_mol": 35.6}
{"reaction": "COC(O)(COC(C)=O)c1cccc(C(=O)O)c1 -> CC(=O)OCC(=O)c1cccc(C(=O)O)c1 + CO", "heat_of_reaction_kj_per_mol": 38.3, "gibbs_energy_of_reaction_kj_per_mol": -15.2}
{"reaction": "CC(=O)c1cccc(C(C)=O)c1 + COC(C)=O -> CC(=O)OCC(=O)c1cccc(C(C)=O)c1 + C", "heat_of_reaction_kj_per_mol": -9.0, "gibbs_energy_of_reaction_kj_per_mol": 4.5}
{"reaction": "COC(O)(COC(C)=O)c1cccc(C(C)=O)c1 -> CC(=O)OCC(=O)c1cccc(C(C)=O)c1 + CO", "heat_of_reaction_kj_per_mol": 39.5, "gibbs_energy_of_reaction_kj_per_mol": -14.6}
{"reaction": "CC(=O)OCC(=O)c1cccc(C(C)CCl)c1 + Cl -> CC(=O)OCC(=O)c1cccc(C(C)C)c1 + ClCl", "heat_of_reaction_kj_per_mol": 118.8, "gibbs_energy_of_reaction_kj_per_mol": 116.0}
{"reaction": "CC(=O)OCC(=O)c1cc(C(C)C)ccc1[N+](=O)[O-] + O -> CC(=O)OCC(=O)c1cccc(C(C)C)c1 + O[N+](=O)[O-]", "heat_of_reaction_kj_per_mol": 115.6, "gibbs_energy_of_reaction_kj_per_mol": 107.7}
{"reaction": "CC(=O)OCC(O)(O)c1cccc(C(F)(F)F)c1 -> CC(=O)OCC(=O)c1cccc(C(F)(F)F)c1 + O", "heat_of_reaction_kj_per_mol": 28.8, "gibbs_energy_of_reaction_kj_per_mol": -21.7}
{"reaction": "CC(=O)OCC(O)(C#N)c1cccc(C(F)(F)F)c1 -> CC(=O)OCC(=O)c1cccc(C(F)(F)F)c1 + C#N", "heat_of_reaction_kj_per_mol": 43.3, "gibbs_energy_of_reaction_kj_per_mol": -5.9}